# Bond strengths (calculated, gas phase, 298.15 K, from a machine-learned potential, ±0.4 kcal/mol)

## COc1ccc(CBr)cc1

bond	radicals formed	bond dissociation enthalpy (kcal/mol)
C-O	[CH3] (methyl radical) + [O]c1ccc(CBr)cc1	64.9
C-O	C[O] (methoxy radical) + BrCc1cc[c]cc1	102.2
C-C	COc1cc[c]cc1 + [CH2]Br	103.7
C-Br	[CH2]c1ccc(OC)cc1 + [Br] (bromine atom)	58.5
C-H	[CH2]Oc1ccc(CBr)cc1 + [H] (hydrogen atom)	97.7
C-H	COc1[c]cc(CBr)cc1 + [H] (hydrogen atom)	112.8
C-H	COc1c[c]c(CBr)cc1 + [H] (hydrogen atom)	112.9
C-H	COc1ccc([CH]Br)cc1 + [H] (hydrogen atom)	88.1

## C[Si](C)(C)CBr

bond	radicals formed	bond dissociation enthalpy (kcal/mol)
C-Si	[CH3] (methyl radical) + C[Si](C)CBr	92.0
C-Si	C[Si](C)C + [CH2]Br	91.4
C-Br	[CH2][Si](C)(C)C + [Br] (bromine atom)	69.3
C-H	[CH2][Si](C)(C)CBr + [H] (hydrogen atom)	101.1
C-H	C[Si](C)(C)[CH]Br + [H] (hydrogen atom)	95.9

## ClCCBr

bond	radicals formed	bond dissociation enthalpy (kcal/mol)
C-Cl	[Cl] (chlorine atom) + [CH2]CBr	82.0
C-C	[CH2]Cl + [CH2]Br	88.2
C-Br	[CH2]CCl + [Br] (bromine atom)	70.1
C-H	Cl[CH]CBr + [H] (hydrogen atom)	95.9
C-H	ClC[CH]Br + [H] (hydrogen atom)	98.8